Conformers of CC[C@@]1([N+](=O)[O-])CC[C@@H](C#N)N1, computed (gas phase, atoms numbered as in the SMILES, hydrogens last, machine-learned potential, ±0.1 kcal/mol)

conformer,shape,energy above the lowest (kcal/mol)
1,C1-C2-C3-N4 63°; C2-C3-N4-O5 62°,0.00
2,C1-C2-C3-N4 -176°; C2-C3-N4-O5 67°,0.76
3,C1-C2-C3-N4 -61°; C2-C3-N4-O5 -83°,1.25
4,C1-C2-C3-N4 -61°; C2-C3-N4-O5 -52°,1.89
5,C1-C2-C3-N4 59°; C2-C3-N4-O5 61°,2.68